## Calculated proton affinities (gas phase, 298.15 K, machine-learned potential, ±3 kJ/mol)

### COc1ccc(N2C(=O)CC(=O)NC2=O)cc1

{"ion_formed": "COc1ccc(N2C(=O)CC(=O)NC2=[OH+])cc1", "atom": "O", "proton_affinity_kj_per_mol": 857.1}
{"ion_formed": "COc1ccc(N2C(=O)NC(=O)CC2=[OH+])cc1", "atom": "O", "proton_affinity_kj_per_mol": 856.0}
{"ion_formed": "COc1ccc(N2C(=O)CC(=[OH+])NC2=O)cc1", "atom": "O", "proton_affinity_kj_per_mol": 809.6}
{"ion_formed": "C[OH+]c1ccc(N2C(=O)CC(=O)NC2=O)cc1", "atom": "O", "proton_affinity_kj_per_mol": 774.0}

### CS(=O)(=O)N1C(=O)CC(=O)NC1=O

{"ion_formed": "CS(=O)(=O)N1C(=O)CC(=O)NC1=[OH+]", "atom": "O", "proton_affinity_kj_per_mol": 835.2}
{"ion_formed": "CS(=O)(=O)N1C(=O)NC(=O)CC1=[OH+]", "atom": "O", "proton_affinity_kj_per_mol": 824.8}
{"ion_formed": "CS(=O)(=O)N1C(=O)CC(=[OH+])NC1=O", "atom": "O", "proton_affinity_kj_per_mol": 786.1}